Conformers of C[C@@H]1N[C@](Br)(C(=O)O)C[C@@H]1[C@@H](O)c1ccccc1Cl (computed, isolated molecules, atoms numbered as in the SMILES, hydrogens last, from a machine-learned potential, ±0.4 kJ/mol):

| conformer | shape | ΔE (kJ/mol) |
| --- | --- | --- |
| 1 | N3-C4-C6-O7 22°; C4-C6-O8-H25 -177°; C9-C10-C11-O12 -52°; C10-C11-O12-H30 -31°; C10-C11-C13-C14 -103°; hydrogen bond O12-H···N3 2.10 Å | 0.00 |
| 2 | N3-C4-C6-O7 -141°; C4-C6-O8-H25 179°; C9-C10-C11-O12 -54°; C10-C11-O12-H30 -28°; C10-C11-C13-C14 -103°; hydrogen bond O12-H···N3 2.05 Å | 1.00 |
| 3 | N3-C4-C6-O7 25°; C4-C6-O8-H25 -177°; C9-C10-C11-O12 -53°; C10-C11-O12-H30 -174°; C10-C11-C13-C14 -97° | 8.04 |
| 4 | N3-C4-C6-O7 24°; C4-C6-O8-H25 -178°; C9-C10-C11-O12 56°; C10-C11-O12-H30 -180°; C10-C11-C13-C14 -44° | 13.66 |
| 5 | N3-C4-C6-O7 -140°; C4-C6-O8-H25 179°; C9-C10-C11-O12 55°; C10-C11-O12-H30 -179°; C10-C11-C13-C14 -47° | 15.54 |